**Reaction thermochemistry, calculated (gas phase, 298.15 K, from a machine-learned potential, ±0.7 kcal/mol)**

| reaction | type | reaction enthalpy (kcal/mol) | Gibbs energy of reaction (kcal/mol) |
| --- | --- | --- | --- |
| O=C1NC(=O)C(Br)N1 + N = NC1NC(=O)NC1=O + Br | exchange of bromine for amino | -1.1 | -1.1 |
| O=C1NC(=O)C(Br)N1 + Cl = O=C1NC(=O)C(Cl)N1 + Br | exchange of bromine for chlorine | 2.3 | 2.3 |
| O=C1NC(=O)C(Br)N1 + ClCl = O=C1NC(=O)C(Cl)(Br)N1 + Cl | chlorination of a saturated carbon | -23.7 | -23.2 |
| CC(=O)OCCC(C)C(C)=O + ClCl = CC(=O)OCCC(CCl)C(C)=O + Cl | chlorination of a saturated carbon | -28.5 | -27.6 |
| CC(=O)OCCC(C)C(C)=O + C = CC + CC(=O)CCCOC(C)=O | exchange of groups with methane | 3.2 | 1.9 |
| CC(=O)OCCC(C)C(C)=O + [H][H] = CC(=O)OCCC(C)C(C)O | hydrogenation of the C=O bond | -11.5 | -3.5 |
| CC(=O)OCCC(C)C(C)=O + C = CC(=O)C(C)C + CCOC(C)=O | exchange of groups with methane | 4.0 | 0.2 |
| CC(=O)OCCC(C)C(C)=O + NO = CC(=O)OCCC(C)C(C)=NO + O | oxime formation | -9.9 | -9.4 |
| CC(=O)OCCC(C)C(C)=O + O = CC(=O)OCCC(C)C(C)(O)O | hydration of the carbonyl group | -4.5 | 8.2 |
| CC(=O)OCCC(C)C(C)=O + CO = COC(C)(O)C(C)CCOC(C)=O | addition of methanol to the carbonyl group | -6.6 | 6.7 |
| CC(=O)OCCC(C)C(C)=O + CN = CN=C(C)C(C)CCOC(C)=O + O | imine formation with methylamine | 1.1 | 1.4 |
| C#COB(O)C1Cc2nn[nH]c2C1 + ClCl = C#COB(O)C1Cc2[nH]nnc2C1Cl + Cl | chlorination of a saturated carbon | -30.5 | -29.7 |
| C#COB(O)C1Cc2nn[nH]c2C1 + ClCl = C#COB(O)C1(Cl)Cc2nn[nH]c2C1 + Cl | chlorination of a saturated carbon | -28.7 | -28.0 |
| C#COB(O)C1Cc2nn[nH]c2C1 + [H][H] = C=COB(O)C1Cc2nn[nH]c2C1 | hydrogenation of the C#C bond to C=C | -50.1 | -41.5 |